# Isomers of C8H12F4O (computed, gas phase, 298.15 K, ±0.2 kcal/mol)

| isomer | enthalpy above the lowest of these (kcal/mol) |
| --- | --- |
| CCO[C@@H]1CC[C@H](C(F)(F)F)[C@H]1F | 0.0 |
| CCO[C@@H]1CC[C@@H](C(F)(F)F)[C@@H]1F | 1.2 |
| CCO[C@@H]1CC[C@@H](C(F)(F)F)[C@H]1F | 1.5 |
| CCO[C@@H]1CC[C@H](C(F)(F)F)[C@@H]1F | 3.5 |